**Computed enthalpies of homolysis (isolated molecules, 298.15 K, from a machine-learned potential, ±0.6 kcal/mol)**

**COC(=O)c1nc2ccc(Br)cc2[nH]1**

bond: radicals formed | enthalpy of homolysis (kcal/mol)
C-H: COC(=O)c1nc2ccc(Br)[c]c2[nH]1 + hydrogen atom, [H] | 115.0
C-H: COC(=O)c1nc2[c]cc(Br)cc2[nH]1 + hydrogen atom, [H] | 115.0
C-H: COC(=O)c1nc2c[c]c(Br)cc2[nH]1 + hydrogen atom, [H] | 114.4
C-C: CO[C]=O + Brc1ccc2n[c][nH]c2c1 | 110.3
N-H: COC(=O)C1=Nc2ccc(Br)cc2[N]1 + hydrogen atom, [H] | 104.8
C-O: methoxy radical, C[O] + O=[C]c1nc2ccc(Br)cc2[nH]1 | 102.2
C-H: [CH2]OC(=O)c1nc2ccc(Br)cc2[nH]1 + hydrogen atom, [H] | 99.6
C-O: methyl radical, [CH3] + [O]C(=O)c1nc2ccc(Br)cc2[nH]1 | 90.8
C-Br: COC(=O)c1nc2cc[c]cc2[nH]1 + bromine atom, [Br] | 82.1

**CS(=O)(=O)CNC(=O)c1cccc(O)c1**

C-H: CS(=O)(=O)CNC(=O)c1cc[c]c(O)c1 + hydrogen atom, [H] | 114.2
C-H: CS(=O)(=O)CNC(=O)c1c[c]cc(O)c1 + hydrogen atom, [H] | 113.2
C-H: CS(=O)(=O)CNC(=O)c1[c]c(O)ccc1 + hydrogen atom, [H] | 112.7
C-O: CS(=O)(=O)CNC(=O)c1c[c]ccc1 + hydroxyl radical, [OH] | 112.2
C-H: CS(=O)(=O)CNC(=O)c1[c]ccc(O)c1 + hydrogen atom, [H] | 112.1
N-H: CS(=O)(=O)C[N]C(=O)c1cccc(O)c1 + hydrogen atom, [H] | 109.1
C-H: [CH2]S(=O)(=O)CNC(=O)c1cccc(O)c1 + hydrogen atom, [H] | 104.3
C-C: CS(=O)(=O)CN[C]=O + Oc1c[c]ccc1 | 103.7
C-N: [CH2]S(C)(=O)=O + [NH]C(=O)c1cccc(O)c1 | 98.4
C-N: CS(=O)(=O)C[NH] + O=[C]c1cccc(O)c1 | 98.2
C-H: CS(=O)(=O)[CH]NC(=O)c1cccc(O)c1 + hydrogen atom, [H] | 92.8
O-H: CS(=O)(=O)CNC(=O)c1cccc([O])c1 + hydrogen atom, [H] | 89.5
C-S: methyl radical, [CH3] + O=C(NC[S](=O)=O)c1cccc(O)c1 | 72.1
C-S: C[S](=O)=O + [CH2]NC(=O)c1cccc(O)c1 | 65.8

**Nc1ccc(CSCc2ccccc2)cc1**

C-H: Nc1[c]cc(CSCc2ccccc2)cc1 + hydrogen atom, [H] | 113.0
C-H: Nc1ccc(CSCc2[c]cccc2)cc1 + hydrogen atom, [H] | 113.0
C-H: Nc1c[c]c(CSCc2ccccc2)cc1 + hydrogen atom, [H] | 112.9
C-H: Nc1ccc(CSCc2cc[c]cc2)cc1 + hydrogen atom, [H] | 112.8
C-H: Nc1ccc(CSCc2c[c]ccc2)cc1 + hydrogen atom, [H] | 112.5
C-N: amino radical, [NH2] + [c]1ccc(CSCc2ccccc2)cc1 | 104.2
C-C: Nc1cc[c]cc1 + [CH2]SCc1ccccc1 | 98.6
C-C: [CH2]SCc1ccc(N)cc1 + phenyl radical, [c]1ccccc1 | 97.4
N-H: [NH]c1ccc(CSCc2ccccc2)cc1 + hydrogen atom, [H] | 90.2
C-H: Nc1ccc([CH]SCc2ccccc2)cc1 + hydrogen atom, [H] | 86.0
C-H: Nc1ccc(CS[CH]c2ccccc2)cc1 + hydrogen atom, [H] | 85.1
C-S: Nc1ccc(C[S])cc1 + benzyl radical, [CH2]c1ccccc1 | 64.3
C-S: [CH2]c1ccc(N)cc1 + [S]Cc1ccccc1 | 64.2

**CC1CN(S(C)(=O)=O)CCO1**

C-H: [CH2]S(=O)(=O)N1CCOC(C)C1 + hydrogen atom, [H] | 103.5
C-H: [CH2]C1CN(S(C)(=O)=O)CCO1 + hydrogen atom, [H] | 103.1
C-H: CC1CN(S(C)(=O)=O)C[CH]O1 + hydrogen atom, [H] | 99.5
C-H: C[C]1CN(S(C)(=O)=O)CCO1 + hydrogen atom, [H] | 96.7
C-H: CC1[CH]N(S(C)(=O)=O)CCO1 + hydrogen atom, [H] | 95.7
C-H: CC1CN(S(C)(=O)=O)[CH]CO1 + hydrogen atom, [H] | 95.5
C-C: methyl radical, [CH3] + CS(=O)(=O)N1C[CH]OCC1 | 90.8
C-S: CC1CN([S](=O)=O)CCO1 + methyl radical, [CH3] | 73.8
N-S: CC1C[N]CCO1 + C[S](=O)=O | 72.0

**2-methoxyfuran, COc1ccco1**

C-H: COc1[c]cco1 + hydrogen atom, [H] | 120.9
C-H: COc1cc[c]o1 + hydrogen atom, [H] | 120.7
C-H: COc1c[c]co1 + hydrogen atom, [H] | 119.5
C-O: methoxy radical, C[O] + [c]1ccco1 | 108.9
C-H: [CH2]Oc1ccco1 + hydrogen atom, [H] | 98.9
C-O: methyl radical, [CH3] + [O]c1ccco1 | 45.5

**CC(=O)Nc1cccc2scnc12**

C-N: CC([NH])=O + [c]1cccc2scnc12 | 114.7
C-H: CC(=O)Nc1[c]ccc2scnc12 + hydrogen atom, [H] | 114.3
C-H: CC(=O)Nc1cc[c]c2scnc12 + hydrogen atom, [H] | 114.2
C-H: CC(=O)Nc1c[c]cc2scnc12 + hydrogen atom, [H] | 112.9
C-H: CC(=O)Nc1cccc2s[c]nc12 + hydrogen atom, [H] | 111.2
N-H: CC(=O)[N]c1cccc2scnc12 + hydrogen atom, [H] | 99.3
C-H: [CH2]C(=O)Nc1cccc2scnc12 + hydrogen atom, [H] | 97.8
C-C: methyl radical, [CH3] + O=[C]Nc1cccc2scnc12 | 88.6
C-N: acetyl radical, C[C]=O + [NH]c1cccc2scnc12 | 83.9

**CCc1cccnc1S**

C-H: CCc1c[c]cnc1S + hydrogen atom, [H] | 113.8
C-H: CCc1[c]ccnc1S + hydrogen atom, [H] | 111.8
C-H: CCc1cc[c]nc1S + hydrogen atom, [H] | 108.0
C-C: ethyl radical, [CH2]C + Sc1[c]cccn1 | 103.9
C-H: [CH2]Cc1cccnc1S + hydrogen atom, [H] | 101.8
C-H: C[CH]c1cccnc1S + hydrogen atom, [H] | 87.5
S-H: CCc1cccnc1[S] + hydrogen atom, [H] | 86.4
C-S: CCc1[c]nccc1 + sulfanyl radical, [SH] | 85.2
C-C: methyl radical, [CH3] + [CH2]c1cccnc1S | 77.8

**C=COCC(=C)Cc1ccccc1**

C-H: [CH]=COCC(=C)Cc1ccccc1 + hydrogen atom, [H] | 112.9
C-H: C=COCC(=C)Cc1cc[c]cc1 + hydrogen atom, [H] | 112.8
C-H: C=COCC(=C)Cc1[c]cccc1 + hydrogen atom, [H] | 112.7
C-H: C=COCC(=C)Cc1c[c]ccc1 + hydrogen atom, [H] | 112.4
C-H: [CH]=C(COC=C)Cc1ccccc1 + hydrogen atom, [H] | 112.3
C-H: C=[C]OCC(=C)Cc1ccccc1 + hydrogen atom, [H] | 109.7
C-O: vinyl radical, [CH]=C + C=C(C[O])Cc1ccccc1 | 101.0
C-C: [CH2]OC=C + C=[C]Cc1ccccc1 | 98.0
C-C: [CH2]C(=C)COC=C + phenyl radical, [c]1ccccc1 | 91.0
C-C: C=[C]COC=C + benzyl radical, [CH2]c1ccccc1 | 89.4
C-H: C=CO[CH]C(=C)Cc1ccccc1 + hydrogen atom, [H] | 85.3
C-H: C=COCC(=C)[CH]c1ccccc1 + hydrogen atom, [H] | 84.1
C-O: C=C[O] + [CH2]C(=C)Cc1ccccc1 | 53.5